Computed enthalpies of isomers (gas phase, 298.15 K):

**C8H11NO2S (±2 kJ/mol)**

isomer: enthalpy above the lowest of these (kJ/mol)
CNS(=O)(=O)c1cccc(C)c1: 0
CCNS(=O)(=O)c1ccccc1: 4
C[S@](=O)c1cccnc1CCO: 69
COCc1ncccc1[S@](C)=O: 121

**C12H13F3O (±1.1 kJ/mol)**

Cc1ccc([C@H]2CC[C@@H]2OC(F)(F)F)cc1: 0
Cc1ccc([C@H]2CC[C@H]2OC(F)(F)F)cc1: 9